**Enthalpies of homolysis (calculated, gas phase, 298.15 K, some bonds left out, ±0.5 kcal/mol)**

CC(C)(C)c1ccc(CO)nc1

bond  radicals formed                 enthalpy of homolysis (kcal/mol)
C-C   [CH3] + C[C](C)c1ccc(CO)nc1     76.3
C-C   C[C](C)C + OCc1cc[c]cn1         100.0
C-C   CC(C)(C)c1cc[c]nc1 + [CH2]O     98.0
C-O   [CH2]c1ccc(C(C)(C)C)cn1 + [OH]  84.8
C-H   [CH2]C(C)(C)c1ccc(CO)nc1 + [H]  102.6
C-H   CC(C)(C)c1[c]cc(CO)nc1 + [H]    111.0
C-H   CC(C)(C)c1c[c]c(CO)nc1 + [H]    112.8
C-H   CC(C)(C)c1ccc([CH]O)nc1 + [H]   79.9
O-H   CC(C)(C)c1ccc(C[O])nc1 + [H]    106.5
C-H   CC(C)(C)c1[c]nc(CO)cc1 + [H]    106.8

CCC1CCCC(Cc2ccccc2)C1

bond  radicals formed                   enthalpy of homolysis (kcal/mol)
C-C   [CH3] + [CH2]C1CCCC(Cc2ccccc2)C1  89.2
C-C   [CH2]C + [CH]1CCCC(Cc2ccccc2)C1   87.9
C-C   CCC1C[CH]CCC1 + [CH2]c1ccccc1     77.5
C-C   [CH2]C1CCCC(CC)C1 + [c]1ccccc1    103.5
C-H   [CH2]CC1CCCC(Cc2ccccc2)C1 + [H]   102.3
C-H   C[CH]C1CCCC(Cc2ccccc2)C1 + [H]    98.6
C-H   CC[C]1CCCC(Cc2ccccc2)C1 + [H]     97.4
C-H   CCC1[CH]CCC(Cc2ccccc2)C1 + [H]    99.2
C-H   CCC1C[CH]CC(Cc2ccccc2)C1 + [H]    99.0
C-H   CCC1CC[CH]C(Cc2ccccc2)C1 + [H]    99.3
C-H   CCC1CCC[C](Cc2ccccc2)C1 + [H]     97.7
C-H   CCC1CCCC([CH]c2ccccc2)C1 + [H]    88.6
C-H   CCC1CCCC(Cc2[c]cccc2)C1 + [H]     112.4
C-H   CCC1CCCC(Cc2c[c]ccc2)C1 + [H]     112.5
C-H   CCC1CCCC(Cc2cc[c]cc2)C1 + [H]     112.9
C-H   CCC1[CH]C(Cc2ccccc2)CCC1 + [H]    99.3

CN(C)CC(=N)OCBr

bond  radicals formed            enthalpy of homolysis (kcal/mol)
C-N   [CH3] + C[N]CC(=N)OCBr     78.6
C-N   C[N]C + [CH2]C(=N)OCBr     76.3
C-C   [CH2]N(C)C + N=[C]OCBr     88.9
C-O   CN(C)C[C]=N + [O]CBr       96.4
C-O   CN(C)CC(=N)[O] + [CH2]Br   81.4
C-Br  [CH2]OC(=N)CN(C)C + [Br]   68.7
C-H   [CH2]N(C)CC(=N)OCBr + [H]  93.3
C-H   CN(C)[CH]C(=N)OCBr + [H]   86.8
N-H   CN(C)CC(=[N])OCBr + [H]    101.1
C-H   CN(C)CC(=N)O[CH]Br + [H]   99.4

CP(C)C(O)CC(=O)Cc1ccncc1

bond  radicals formed                     enthalpy of homolysis (kcal/mol)
C-P   [CH3] + C[P]C(O)CC(=O)Cc1ccncc1     75.5
C-P   C[P]C + O=C(C[CH]O)Cc1ccncc1        67.6
C-O   CP(C)[CH]CC(=O)Cc1ccncc1 + [OH]     91.1
C-C   CP(C)[CH]O + [CH2]C(=O)Cc1ccncc1    79.4
C-C   [CH2]C(O)P(C)C + O=[C]Cc1ccncc1     86.2
C-C   CP(C)C(O)C[C]=O + [CH2]c1ccncc1     73.2
C-C   [CH2]C(=O)CC(O)P(C)C + [c]1ccncc1   96.2
C-H   [CH2]P(C)C(O)CC(=O)Cc1ccncc1 + [H]  97.6
C-H   CP(C)[C](O)CC(=O)Cc1ccncc1 + [H]    88.9
O-H   CP(C)C([O])CC(=O)Cc1ccncc1 + [H]    98.6
C-H   CP(C)C(O)[CH]C(=O)Cc1ccncc1 + [H]   90.5
C-H   CP(C)C(O)CC(=O)[CH]c1ccncc1 + [H]   85.2
C-H   CP(C)C(O)CC(=O)Cc1[c]cncc1 + [H]    114.0
C-H   CP(C)C(O)CC(=O)Cc1c[c]ncc1 + [H]    107.7

C=CC(CO)CO

bond  radicals formed       enthalpy of homolysis (kcal/mol)
C-C   [CH]=C + OC[CH]CO     100.7
C-C   C=C[CH]CO + [CH2]O    73.9
C-O   [CH2]C(C=C)CO + [OH]  94.6
C-H   [CH]=CC(CO)CO + [H]   110.8
C-H   C=[C]C(CO)CO + [H]    106.7
C-H   C=C[C](CO)CO + [H]    85.6
C-H   C=CC([CH]O)CO + [H]   94.5
O-H   C=CC(C[O])CO + [H]    105.6

CC(=O)OC1CCC(c2ccccc2)C1

bond  radicals formed                     enthalpy of homolysis (kcal/mol)
C-C   [CH3] + O=[C]OC1CCC(c2ccccc2)C1     93.1
C-O   C[C]=O + [O]C1CCC(c2ccccc2)C1       99.2
C-O   CC([O])=O + [CH]1CCC(c2ccccc2)C1    87.8
C-C   CC(=O)OC1C[CH]CC1 + [c]1ccccc1      99.3
C-H   [CH2]C(=O)OC1CCC(c2ccccc2)C1 + [H]  97.9
C-H   CC(=O)O[C]1CCC(c2ccccc2)C1 + [H]    97.8
C-H   CC(=O)OC1[CH]CC(c2ccccc2)C1 + [H]   97.4
C-H   CC(=O)OC1C[CH]C(c2ccccc2)C1 + [H]   96.6
C-H   CC(=O)OC1CC[C](c2ccccc2)C1 + [H]    83.7
C-H   CC(=O)OC1CCC(c2[c]cccc2)C1 + [H]    111.6
C-H   CC(=O)OC1CCC(c2c[c]ccc2)C1 + [H]    112.3
C-H   CC(=O)OC1CCC(c2cc[c]cc2)C1 + [H]    112.8
C-H   CC(=O)OC1[CH]C(c2ccccc2)CC1 + [H]   97.6

C=CCBCC

bond  radicals formed     enthalpy of homolysis (kcal/mol)
C-C   [CH]=C + [CH2]BCC   92.6
C-B   [CH2]C=C + [BH]CC   87.6
C-C   [CH2]BCC=C + [CH3]  80.6
C-H   [CH]=CCBCC + [H]    110.7
C-H   C=[C]CBCC + [H]     106.6
C-H   C=C[CH]BCC + [H]    78.9
B-H   C=CC[B]CC + [H]     104.1
C-H   C=CCB[CH]C + [H]    89.3
C-H   [CH2]CBCC=C + [H]   99.7

C1COc2[nH]nnc2C1

bond  radicals formed            enthalpy of homolysis (kcal/mol)
C-H   [CH]1COc2[nH]nnc2C1 + [H]  100.1
C-H   [CH]1CCc2nn[nH]c2O1 + [H]  97.6
N-H   C1COC2=C(C1)N=N[N]2 + [H]  93.4
C-H   [CH]1CCOc2[nH]nnc21 + [H]  90.3